## Tautomers, calculated (gas phase, 298.15 K, ±0.016 to 0.04 eV)

tautomer A: tautomer B | ΔH (A to B) (eV) | ΔG (A to B) (eV) | B at equilibrium (%)
Sc1cocc1-c1ccccc1: S=C1COC=C1c1ccccc1 | 0.214 | 0.234 | <1
C=CC(OC=CC1CC1)[N+](=O)[O-]: C=CC(OC=CC1CC1)=[N+]([O-])O | 0.457 | 0.467 | <1
CC(=O)NC1CCN(F)CC1: C=C(O)NC1CCN(F)CC1 | 1.119 | 1.169 | <1
CC(=O)NC1CCN(F)CC1: CC(O)=NC1CCN(F)CC1 | 0.519 | 0.529 | <1
CC#CC(N)C(=O)O: CC#CC(N)=C(O)O | 0.537 | 0.545 | <1
CC#CC(N)C(=O)O: CC#CC(=N)C(O)O | 0.686 | 0.674 | <1
C#CCNC(=O)CC(N)=O: C#CCNC(=O)C=C(N)O | 0.350 | 0.368 | <1
C#CCNC(=O)CC(N)=O: C#CCN=C(O)CC(=N)O | 1.124 | 1.169 | <1
C#CCNC(=O)CC(N)=O: C#CCN=C(O)C=C(N)O | 0.957 | 1.020 | <1
C#CCNC(=O)CC(N)=O: C#CCNC(=O)CC(=N)O | 0.532 | 0.555 | <1
C=CC(OC)OCC=CC(C)=O: C=CC(OC)OCC=CC(=C)O | 0.500 | 0.517 | <1
CS(=O)(=O)c1cc(C=O)[nH]n1: CS(=O)(=O)c1cc(C=O)n[nH]1 | 0.008 | 0.008 | 42
CS(=O)(=O)c1cc(C=O)[nH]n1: CS(=O)(=O)C1=CC(C=O)N=N1 | 1.462 | 1.438 | <1
CS(=O)(=O)c1cc(C=O)[nH]n1: CS(=O)(=O)C1=CC(=CO)N=N1 | 1.058 | 1.063 | <1
CCOC1CCCC(C(=O)c2cc3c([nH]2)CC(NC)C3)C1: CCOC1CCCC(C(=O)C2C=C3CC(NC)CC3=N2)C1 | 0.778 | 0.763 | <1
CCOC1CCCC(C(=O)c2cc3c([nH]2)CC(NC)C3)C1: CCOC1CCCC(C(O)=C2C=C3CC(NC)CC3=N2)C1 | 0.605 | 0.616 | <1
CCOC1CCCC(C(=O)c2cc3c([nH]2)CC(NC)C3)C1: CCOC1CCCC(C(O)=c2cc3c([nH]2)=CC(NC)C3)C1 | 1.116 | 1.082 | <1
CCOC1CCCC(C(=O)c2cc3c([nH]2)CC(NC)C3)C1: CCOC1CCCC(=C(O)C2C=C3CC(NC)C=C3N2)C1 | 1.374 | 1.353 | <1